Electron affinities of radicals (calculated, gas phase, 298.15 K, ±0.6 kcal/mol):

radical: anion; electron affinity (kcal/mol)
CCc1cccc(N[CH]C(C)=O)c1: CCc1cccc(N[CH-]C(C)=O)c1; 34.4
CCc1cccc([N]CC(C)=O)c1: CCc1cccc([N-]CC(C)=O)c1; 46.6
[CH2]C(=O)CNc1cccc(CC)c1: [CH2-]C(=O)CNc1cccc(CC)c1; 53.2